## Bond lengths and angles of O=[N+]([O-])c1ccc(/C=N/Cc2ccncc2)cc1 (computed, isolated molecules, atoms numbered as in the SMILES, hydrogens last)

{"bond": "O1=N2", "length_angstrom": 1.222}
{"bond": "N2-O3", "length_angstrom": 1.222}
{"bond": "N2-C4", "length_angstrom": 1.469}
{"bond": "C4:C5", "length_angstrom": 1.384}
{"bond": "C5:C6", "length_angstrom": 1.389}
{"bond": "C6:C7", "length_angstrom": 1.394}
{"bond": "C7-C8", "length_angstrom": 1.471}
{"bond": "C8=N9", "length_angstrom": 1.270}
{"bond": "N9-C10", "length_angstrom": 1.447}
{"bond": "C10-C11", "length_angstrom": 1.508}
{"bond": "C11:C12", "length_angstrom": 1.393}
{"bond": "C12:C13", "length_angstrom": 1.387}
{"bond": "C13:N14", "length_angstrom": 1.337}
{"bond": "N14:C15", "length_angstrom": 1.333}
{"bond": "C15:C16", "length_angstrom": 1.392}
{"bond": "C7:C17", "length_angstrom": 1.398}
{"bond": "C17:C18", "length_angstrom": 1.384}
{"bond": "C18:C4", "length_angstrom": 1.389}
{"bond": "C16:C11", "length_angstrom": 1.388}

{"angle": "O1-N2-O3", "value_degrees": 124.9}
{"angle": "O1-N2-C4", "value_degrees": 117.5}
{"angle": "O3-N2-C4", "value_degrees": 117.6}
{"angle": "N2-C4-C5", "value_degrees": 118.7}
{"angle": "N2-C4-C18", "value_degrees": 118.7}
{"angle": "C5-C4-C18", "value_degrees": 122.6}
{"angle": "C4-C5-C6", "value_degrees": 118.2}
{"angle": "C5-C6-C7", "value_degrees": 120.6}
{"angle": "C6-C7-C8", "value_degrees": 119.3}
{"angle": "C6-C7-C17", "value_degrees": 119.8}
{"angle": "C8-C7-C17", "value_degrees": 120.9}
{"angle": "C7-C8-N9", "value_degrees": 121.8}
{"angle": "C8-N9-C10", "value_degrees": 117.2}
{"angle": "N9-C10-C11", "value_degrees": 112.2}